Bond lengths and angles, calculated (gas phase, atoms numbered as in the SMILES, hydrogens last)

CO[C@@H]1C[C@@H](Cl)CC[C@H](C[C@H](C(=O)O)c2cnccc2CO)C1

bond,length (Å)
C1-O2,1.411
O2-C3,1.420
C3-C4,1.528
C4-C5,1.520
C5-Cl6,1.805
C5-C7,1.523
C7-C8,1.532
C8-C9,1.532
C9-C10,1.531
C10-C11,1.533
C11-C12,1.514
C12=O13,1.205
C12-O14,1.346
C11-C15,1.519
C15:C16,1.394
C16:N17,1.334
N17:C18,1.334
C18:C19,1.388
C19:C20,1.390
C20-C21,1.505
C21-O22,1.415
C9-C23,1.530
C23-C3,1.520
C20:C15,1.399

angle,value (degrees)
C1-O2-C3,112.7
O2-C3-C4,110.2
O2-C3-C23,105.8
C4-C3-C23,112.0
C3-C4-C5,114.9
C4-C5-Cl6,109.5
C4-C5-C7,115.3
Cl6-C5-C7,108.1
C5-C7-C8,114.0
C7-C8-C9,113.3
C8-C9-C10,111.6
C8-C9-C23,114.9
C10-C9-C23,107.9
C9-C10-C11,114.2

CO[C@@H]1C[C@H](Cl)CC[C@@H](C[C@H](C(=O)O)c2cnccc2CO)C1

bond,length (Å)
C1-O2,1.409
O2-C3,1.419
C3-C4,1.532
C4-C5,1.520
C5-Cl6,1.802
C5-C7,1.519
C7-C8,1.530
C8-C9,1.534
C9-C10,1.530
C10-C11,1.528
C11-C12,1.513
C12=O13,1.204
C12-O14,1.348
C11-C15,1.515
C15:C16,1.394
C16:N17,1.336
N17:C18,1.333
C18:C19,1.390
C19:C20,1.390
C20-C21,1.507
C21-O22,1.421
C9-C23,1.529
C23-C3,1.520
C20:C15,1.399

angle,value (degrees)
C1-O2-C3,113.4
O2-C3-C4,111.4
O2-C3-C23,105.5
C4-C3-C23,114.2
C3-C4-C5,111.7
C4-C5-Cl6,109.1
C4-C5-C7,116.1
Cl6-C5-C7,107.9
C5-C7-C8,114.8
C7-C8-C9,113.5
C8-C9-C10,111.8
C8-C9-C23,113.7
C10-C9-C23,108.3
C9-C10-C11,113.8